Isomers, computed (isolated molecules, 298.15 K)

**C4H4ClF (±0.3 kcal/mol)**

isomer,enthalpy above the lowest of these (kcal/mol)
FCC=C=CCl,20.6
F[C@H]1C=C1CCl,30.6
F/C=C\C=C/Cl,1.4
C=C(F)/C=C/Cl,0.0

**C10H11F3O2 (±0.2 kcal/mol)**

isomer,enthalpy above the lowest of these (kcal/mol)
C[C@H](O)[C@H](O)c1ccc(C(F)(F)F)cc1,0.5
C[C@H](O)[C@@H](O)c1ccc(C(F)(F)F)cc1,0.0

**C5H7NO3 (±0.19 kcal/mol)**

isomer,enthalpy above the lowest of these (kcal/mol)
C=CCO/C=C\[N+](=O)[O-],4.2
C=CCO/C=C/[N+](=O)[O-],0.0

**C12H9F3N4O4S (±1 kcal/mol)**

isomer,enthalpy above the lowest of these (kcal/mol)
O=C(COc1ccccn1)N(/C=N/O)c1csnc1OC(F)(F)F,0.0
C=Cc1cnnnc1C(=O)c1cc[nH]c1S(=O)(=O)COC(F)(F)F,29.7
O=C(c1ccc(NO)cc1)N(/C=N/O)c1cnc(OC(F)(F)F)s1,30.6
CC(=O)c1nnnc(NS(=O)(=O)c2ccccc2)c1OC(F)(F)F,8.9

**C8H14O (±0.4 kcal/mol)**

isomer,enthalpy above the lowest of these (kcal/mol)
C[C@H]1C[C@@H](C2CC2)CO1,11.9
C=C[C@H]1C[C@H](CC)CO1,7.0
C=C[C@H]1CCC[C@@H](C)O1,0.0
C1CC[C@H](C2CC2)OC1,9.7
C1CC(C2CC2)CCO1,11.3
C[C@H]1CO[C@@H](C2CC2)C1,11.9

**C7H10O2 (±0.19 kcal/mol)**

isomer,enthalpy above the lowest of these (kcal/mol)
C=CCOC/C=C\C=O,2.5
C=CCOC/C=C/C=O,0.0

**C14H14O (±0.2 kcal/mol)**

isomer,enthalpy above the lowest of these (kcal/mol)
C=C/C=C(/C(=O)C(=C)C)c1ccccc1,0.4
C=C/C=C(\C(=O)C(=C)C)c1ccccc1,0.0

**C8H15FO (±0.2 kcal/mol)**

isomer,enthalpy above the lowest of these (kcal/mol)
COC[C@@H]1CC[C@H](F)CC1,0.0
COC[C@@H]1CC[C@@H](F)CC1,1.7